# Geometry and vibrations of C[C@@]1(B(O)O)CCS[C@@H]1C(=O)Cn1nnnc1CN[C@@H]1C[C@@H]1C=O, C13H20BN5O4S (calculated, gas phase, Å, at the energy minimum)

44
C[C@@]1(B(O)O)CCS[C@@H]1C(=O)Cn1nnnc1CN[C@@H]1C[C@@H]1C=O C13H20BN5O4S
C -2.043 -3.022 0.390
C -1.011 -1.899 0.614
B -1.746 -0.559 0.176
O -2.163 0.449 0.985
O -2.024 -0.467 -1.157
C -0.491 -1.965 2.053
C 0.466 -3.163 2.178
S 1.078 -3.587 0.507
C 0.214 -2.183 -0.279
C 1.234 -1.062 -0.360
O 1.674 -0.481 0.607
C 1.777 -0.714 -1.746
N 0.741 -0.214 -2.622
N 0.084 -1.033 -3.467
N -0.792 -0.310 -4.073
N -0.734 0.978 -3.649
C 0.222 1.021 -2.746
C 0.641 2.230 -1.987
N 0.151 2.170 -0.614
C 0.523 3.337 0.135
C 1.820 3.316 0.863
C 0.527 3.237 1.649
C 0.174 1.928 2.227
O -0.654 1.777 3.104
H -1.621 -3.995 0.642
H -2.920 -2.856 1.018
H -2.369 -3.048 -0.649
H -1.867 0.421 1.900
H -2.553 0.298 -1.398
H 0.050 -1.057 2.313
H -1.321 -2.075 2.754
H 1.309 -2.932 2.822
H -0.038 -4.047 2.563
H -0.091 -2.482 -1.282
H 2.548 0.043 -1.631
H 2.193 -1.603 -2.217
H 0.278 3.100 -2.544
H 1.731 2.290 -1.950
H -0.857 2.068 -0.609
H 0.199 4.301 -0.251
H 2.384 2.394 0.806
H 2.394 4.226 0.935
H 0.180 4.101 2.196
H 0.701 1.069 1.793

Frequencies (harmonic, cm-1): 20, 41, 47, 52, 56, 83, 89, 97, 106, 118, 122, 124, 143, 170, 197, 213, 216, 238, 246, 255, 271, 299, 307, 328, 342, 377, 389, 412, 439, 443, 502, 505, 532, 547, 556, 591, 634, 663, 686, 697, 707, 728, 730, 769, 776, 810, 835, 842, 858, 869, 872, 905, 908, 951, 957, 961, 976, 988, 999, 1008, 1012, 1024, 1055, 1066, 1073, 1082, 1093, 1117, 1120, 1129, 1139, 1163, 1167, 1179, 1199, 1202, 1223, 1236, 1242, 1243, 1284, 1291, 1297, 1338, 1345, 1352, 1357, 1369, 1378, 1390, 1411, 1414, 1421, 1461, 1467, 1482, 1484, 1496, 1502, 1505, 1506, 1513, 1513, 1578, 1750, 1763, 3012, 3031, 3034, 3053, 3069, 3077, 3079, 3093, 3094, 3105, 3118, 3123, 3138, 3142, 3148, 3203, 3246, 3511, 3799, 3845
Zero-point energy: 921 kJ/mol
Entropy at 298.15 K (vibrations below 60 cm^-1 counted as 60): 677.0 J/(mol K)
Rotational constants (GHz): 0.275, 0.235, 0.171